Bond dissociation enthalpies (computed, isolated molecules, 298.15 K, from a machine-learned potential, ±2 kJ/mol)

CC(C)c1nc(O)cs1:

bond,radicals formed,bond dissociation enthalpy (kJ/mol)
C-C,methyl radical ([CH3]) + C[CH]c1nc(O)cs1,307.1
C-C,isopropyl radical (C[CH]C) + Oc1cs[c]n1,434.9
C-O,CC(C)c1n[c]cs1 + hydroxyl radical ([OH]),482.3
C-H,[CH2]C(C)c1nc(O)cs1 + hydrogen atom ([H]),426.5
C-H,C[C](C)c1nc(O)cs1 + hydrogen atom ([H]),340.2
O-H,CC(C)c1nc([O])cs1 + hydrogen atom ([H]),350.2
C-H,CC(C)c1nc(O)[c]s1 + hydrogen atom ([H]),504.2

O=CC=CCCl:

bond,radicals formed,bond dissociation enthalpy (kJ/mol)
C-C,formyl radical ([CH]=O) + [CH]=CCCl,406.5
C-C,[CH]=CC=O + [CH2]Cl,417.1
C-Cl,[CH2]C=CC=O + chlorine atom ([Cl]),275.5
C-H,O=[C]C=CCCl + hydrogen atom ([H]),378.5
C-H,O=C[C]=CCCl + hydrogen atom ([H]),462.1
C-H,O=CC=[C]CCl + hydrogen atom ([H]),454.9
C-H,O=CC=C[CH]Cl + hydrogen atom ([H]),340.0

C=CC1CC=CC(=O)C1:

bond,radicals formed,bond dissociation enthalpy (kJ/mol)
C-C,vinyl radical ([CH]=C) + O=C1C=CC[CH]C1,415.0
C-H,[CH]=CC1CC=CC(=O)C1 + hydrogen atom ([H]),464.8
C-H,C=[C]C1CC=CC(=O)C1 + hydrogen atom ([H]),452.9
C-H,C=C[C]1CC=CC(=O)C1 + hydrogen atom ([H]),350.0
C-H,C=CC1[CH]C=CC(=O)C1 + hydrogen atom ([H]),349.5
C-H,C=CC1C[C]=CC(=O)C1 + hydrogen atom ([H]),452.9
C-H,C=CC1CC=[C]C(=O)C1 + hydrogen atom ([H]),472.9
C-H,C=CC1[CH]C(=O)C=CC1 + hydrogen atom ([H]),390.9

Oc1ccc(S)cc1:

bond,radicals formed,bond dissociation enthalpy (kJ/mol)
C-O,hydroxyl radical ([OH]) + Sc1cc[c]cc1,466.5
C-S,Oc1cc[c]cc1 + sulfanyl radical ([SH]),368.4
O-H,[O]c1ccc(S)cc1 + hydrogen atom ([H]),351.9
C-H,Oc1[c]cc(S)cc1 + hydrogen atom ([H]),473.8
C-H,Oc1c[c]c(S)cc1 + hydrogen atom ([H]),473.1
S-H,Oc1ccc([S])cc1 + hydrogen atom ([H]),326.1